Conformers of CO[C@@H]1c2nn[nH]c2[C@@H]2C[C@@H](NN)CCCC[C@@H]12 (computed, gas phase, atoms numbered as in the SMILES, hydrogens last, ±0.004 eV):

| conformer | shape | ΔE (eV) |
| --- | --- | --- |
| 1 | C1-O2-C3-C4 -71°; C10-C11-N12-N13 -158°; C11-N12-N13-H29 -88° | 0.000 |
| 2 | C1-O2-C3-C4 -71°; C10-C11-N12-N13 -171°; C11-N12-N13-H29 -86° | 0.003 |
| 3 | C1-O2-C3-C4 -71°; C10-C11-N12-N13 -69°; C11-N12-N13-H29 -82° | 0.004 |
| 4 | C1-O2-C3-C4 -72°; C10-C11-N12-N13 -175°; C11-N12-N13-H29 84° | 0.041 |
| 5 | C1-O2-C3-C4 -71°; C10-C11-N12-N13 -167°; C11-N12-N13-H29 -88° | 0.055 |